Enthalpies of homolysis, computed (isolated molecules, 298.15 K, some bonds left out, ±0.4 kcal/mol):

**NCC1=NOCC1**

| bond | radicals formed | enthalpy of homolysis (kcal/mol) |
| --- | --- | --- |
| C-N | amino radical, [NH2] + [CH2]C1=NOCC1 | 71.6 |
| C-C | [CH2]N + [C]1=NOCC1 | 98.6 |
| N-H | [NH]CC1=NOCC1 + hydrogen atom, [H] | 100.5 |
| C-H | N[CH]C1=NOCC1 + hydrogen atom, [H] | 77.1 |
| C-H | NCC1=NO[CH]C1 + hydrogen atom, [H] | 93.2 |
| C-H | NCC1=NOC[CH]1 + hydrogen atom, [H] | 84.2 |

**O=C(O)CC1=NOCC1**

| bond | radicals formed | enthalpy of homolysis (kcal/mol) |
| --- | --- | --- |
| C-O | O=[C]CC1=NOCC1 + hydroxyl radical, [OH] | 109.7 |
| C-C | O=[C]O + [CH2]C1=NOCC1 | 78.1 |
| C-C | [CH2]C(=O)O + [C]1=NOCC1 | 101.5 |
| O-H | [O]C(=O)CC1=NOCC1 + hydrogen atom, [H] | 110.7 |
| C-H | O=C(O)[CH]C1=NOCC1 + hydrogen atom, [H] | 81.8 |
| C-H | O=C(O)CC1=NO[CH]C1 + hydrogen atom, [H] | 93.5 |
| C-H | O=C(O)CC1=NOC[CH]1 + hydrogen atom, [H] | 84.3 |

**O=[N+]([O-])C1=NOCC1**

| bond | radicals formed | enthalpy of homolysis (kcal/mol) |
| --- | --- | --- |
| C-H | O=[N+]([O-])C1=NO[CH]C1 + hydrogen atom, [H] | 94.3 |
| C-H | O=[N+]([O-])C1=NOC[CH]1 + hydrogen atom, [H] | 84.2 |
| C-N | O=[N+][O-] + [C]1=NOCC1 | 66.9 |

**OC1=NOCC1**

| bond | radicals formed | enthalpy of homolysis (kcal/mol) |
| --- | --- | --- |
| C-O | hydroxyl radical, [OH] + [C]1=NOCC1 | 115.2 |
| O-H | [O]C1=NOCC1 + hydrogen atom, [H] | 79.6 |
| C-H | OC1=NO[CH]C1 + hydrogen atom, [H] | 93.1 |
| C-H | OC1=NOC[CH]1 + hydrogen atom, [H] | 84.9 |

**SC1=NOCC1**

| bond | radicals formed | enthalpy of homolysis (kcal/mol) |
| --- | --- | --- |
| C-S | sulfanyl radical, [SH] + [C]1=NOCC1 | 89.7 |
| S-H | [S]C1=NOCC1 + hydrogen atom, [H] | 80.3 |
| C-H | SC1=NO[CH]C1 + hydrogen atom, [H] | 93.3 |
| C-H | SC1=NOC[CH]1 + hydrogen atom, [H] | 84.3 |

**[SiH3]C1=NOCC1**

| bond | radicals formed | enthalpy of homolysis (kcal/mol) |
| --- | --- | --- |
| C-Si | [SiH3] + [C]1=NOCC1 | 100.2 |
| Si-H | [SiH2]C1=NOCC1 + hydrogen atom, [H] | 90.6 |
| C-H | [SiH3]C1=NOC[CH]1 + hydrogen atom, [H] | 83.4 |

**BrN1CCCO1**

| bond | radicals formed | enthalpy of homolysis (kcal/mol) |
| --- | --- | --- |
| Br-N | bromine atom, [Br] + C1C[N]OC1 | 36.0 |
| C-H | BrN1C[CH]CO1 + hydrogen atom, [H] | 99.7 |
| C-H | BrN1CC[CH]O1 + hydrogen atom, [H] | 96.3 |

**C#CCN1CCCO1**

| bond | radicals formed | enthalpy of homolysis (kcal/mol) |
| --- | --- | --- |
| C-C | [C]#C + [CH2]N1CCCO1 | 118.2 |
| C-N | C#C[CH2] + C1C[N]OC1 | 53.0 |
| C-H | [C]#CCN1CCCO1 + hydrogen atom, [H] | 132.9 |
| C-H | C#C[CH]N1CCCO1 + hydrogen atom, [H] | 84.3 |
| C-H | C#CCN1[CH]CCO1 + hydrogen atom, [H] | 94.8 |
| C-H | C#CCN1C[CH]CO1 + hydrogen atom, [H] | 99.5 |
| C-H | C#CCN1CC[CH]O1 + hydrogen atom, [H] | 94.5 |